# Conformers (calculated, isolated molecules, atoms numbered as in the SMILES, hydrogens last, from a machine-learned potential, ±0.4 kJ/mol)

## C#C[C@H](O)/C=C\COC

| conformer | shape | energy above the lowest (kJ/mol) |
| --- | --- | --- |
| 1 | C2-C3-O4-H12 176°; C2-C3-C5-C6 -151°; C5-C6-C7-O8 -57°; C6-C7-O8-C9 178°; hydrogen bond O4-H···O8 2.07 Å | 0.00 |
| 2 | C2-C3-O4-H12 -68°; C2-C3-C5-C6 61°; C5-C6-C7-O8 62°; C6-C7-O8-C9 68°; hydrogen bond O4-H···O8 1.87 Å | 1.21 |
| 3 | C2-C3-O4-H12 174°; C2-C3-C5-C6 -160°; C5-C6-C7-O8 -65°; C6-C7-O8-C9 -69°; hydrogen bond O4-H···O8 1.97 Å | 2.20 |
| 4 | C2-C3-O4-H12 -168°; C2-C3-C5-C6 121°; C5-C6-C7-O8 65°; C6-C7-O8-C9 179°; hydrogen bond O4-H···O8 1.85 Å | 3.76 |
| 5 | C2-C3-O4-H12 42°; C2-C3-C5-C6 -111°; C5-C6-C7-O8 -121°; C6-C7-O8-C9 72° | 5.29 |

## C#C[C@H](O)/C=C/Cc1ccccc1

| conformer | shape | energy above the lowest (kJ/mol) |
| --- | --- | --- |
| 1 | C2-C3-O4-H16 -65°; C2-C3-C5-C6 3°; C5-C6-C7-C8 1°; C6-C7-C8-C9 -89° | 0.00 |
| 2 | C2-C3-O4-H16 -62°; C2-C3-C5-C6 2°; C5-C6-C7-C8 -119°; C6-C7-C8-C9 67° | 0.48 |
| 3 | C2-C3-O4-H16 -64°; C2-C3-C5-C6 4°; C5-C6-C7-C8 -117°; C6-C7-C8-C9 -99° | 0.65 |
| 4 | C2-C3-O4-H16 -64°; C2-C3-C5-C6 1°; C5-C6-C7-C8 119°; C6-C7-C8-C9 -78° | 1.24 |
| 5 | C2-C3-O4-H16 -52°; C2-C3-C5-C6 130°; C5-C6-C7-C8 -1°; C6-C7-C8-C9 -90° | 2.27 |

## C#C[C@H](O)/C=C\Cl

| conformer | shape | energy above the lowest (kJ/mol) |
| --- | --- | --- |
| 1 | C2-C3-O4-H10 48°; C2-C3-C5-C6 -109° | 0.00 |
| 2 | C2-C3-O4-H10 177°; C2-C3-C5-C6 -126° | 2.24 |
| 3 | C2-C3-O4-H10 -61°; C2-C3-C5-C6 71° | 5.02 |

## C#C[C@H](O)/C=C/N(C)C

| conformer | shape | energy above the lowest (kJ/mol) |
| --- | --- | --- |
| 1 | C2-C3-O4-H12 -71°; C2-C3-C5-C6 10°; C5-C6-N7-C8 9° | 0.00 |
| 2 | C2-C3-O4-H12 38°; C2-C3-C5-C6 -122°; C5-C6-N7-C8 9° | 4.21 |
| 3 | C2-C3-O4-H12 -166°; C2-C3-C5-C6 -123°; C5-C6-N7-C8 9° | 4.67 |
| 4 | C2-C3-O4-H12 -166°; C2-C3-C5-C6 -131°; C5-C6-N7-C8 -9° | 4.68 |
| 5 | C2-C3-O4-H12 57°; C2-C3-C5-C6 -2°; C5-C6-N7-C8 -9° | 5.32 |